Bond strengths, calculated (isolated molecules, 298.15 K, from a machine-learned potential, ±1.9 kJ/mol)

CC(C)C(CN)CCN

bond: radicals formed | bond dissociation enthalpy (kJ/mol)
C-C: [CH3] + C[CH]C(CN)CCN | 360.2
C-C: C[CH]C + NC[CH]CCN | 350.2
C-C: CC(C)[CH]CCN + [CH2]N | 329.1
C-N: [CH2]C(CCN)C(C)C + [NH2] | 352.9
C-C: CC(C)[CH]CN + [CH2]CN | 361.1
C-C: [CH2]C(CN)C(C)C + [CH2]N | 336.7
C-N: [CH2]CC(CN)C(C)C + [NH2] | 354.8
C-H: [CH2]C(C)C(CN)CCN + [H] | 423.1
C-H: C[C](C)C(CN)CCN + [H] | 394.7
C-H: CC(C)[C](CN)CCN + [H] | 401.8
C-H: CC(C)C([CH]N)CCN + [H] | 382.2
N-H: CC(C)C(C[NH])CCN + [H] | 415.6
C-H: CC(C)C([CH]CN)CN + [H] | 409.4
C-H: CC(C)C(CN)C[CH]N + [H] | 383.5
N-H: CC(C)C(CN)CC[NH] + [H] | 414.2

CC(C)CC(Br)CN

C-C: [CH3] + C[CH]CC(Br)CN | 370.9
C-C: C[CH]C + [CH2]C(Br)CN | 359.8
C-C: [CH2]C(C)C + NC[CH]Br | 376.7
C-Br: CC(C)C[CH]CN + [Br] | 305.6
C-C: CC(C)C[CH]Br + [CH2]N | 345.7
C-N: [CH2]C(Br)CC(C)C + [NH2] | 354.2
C-H: [CH2]C(C)CC(Br)CN + [H] | 426.3
C-H: C[C](C)CC(Br)CN + [H] | 405.6
C-H: CC(C)[CH]C(Br)CN + [H] | 403.2
C-H: CC(C)C[C](Br)CN + [H] | 408.3
C-H: CC(C)CC(Br)[CH]N + [H] | 365.6
N-H: CC(C)CC(Br)C[NH] + [H] | 420.5

CC(C)CCCN

C-C: [CH3] + C[CH]CCCN | 368.1
C-C: C[CH]C + [CH2]CCN | 364.0
C-C: [CH2]C(C)C + [CH2]CN | 371.7
C-C: [CH2]CC(C)C + [CH2]N | 341.5
C-N: [CH2]CCC(C)C + [NH2] | 357.1
C-H: [CH2]C(C)CCCN + [H] | 425.9
C-H: C[C](C)CCCN + [H] | 404.7
C-H: CC(C)[CH]CCN + [H] | 414.4
C-H: CC(C)C[CH]CN + [H] | 413.3
C-H: CC(C)CC[CH]N + [H] | 385.3
N-H: CC(C)CCC[NH] + [H] | 415.3

CC(CN)B(O)O

C-C: [CH3] + NC[CH]B(O)O | 347.5
C-C: C[CH]B(O)O + [CH2]N | 331.7
C-N: [CH2]C(C)B(O)O + [NH2] | 376.4
C-B: C[CH]CN + O[B]O | 440.4
B-O: CC([B]O)CN + [OH] | 627.4
C-H: [CH2]C(CN)B(O)O + [H] | 422.2
C-H: C[C](CN)B(O)O + [H] | 381.6
C-H: CC([CH]N)B(O)O + [H] | 391.8
N-H: CC(C[NH])B(O)O + [H] | 421.9
O-H: CC(CN)B([O])O + [H] | 480.1

CC(CN)C(C)(C)C

C-C: [CH3] + CC(C)(C)[CH]CN | 364.0
C-C: C[CH]C(C)(C)C + [CH2]N | 329.0
C-N: [CH2]C(C)C(C)(C)C + [NH2] | 353.4
C-C: C[CH]CN + C[C](C)C | 345.0
C-C: C[C](C)C(C)CN + [CH3] | 355.9
C-H: [CH2]C(CN)C(C)(C)C + [H] | 421.1
C-H: C[C](CN)C(C)(C)C + [H] | 406.2
C-H: CC([CH]N)C(C)(C)C + [H] | 383.1
N-H: CC(C[NH])C(C)(C)C + [H] | 414.5
C-H: [CH2]C(C)(C)C(C)CN + [H] | 425.5

CC(CN)C(N)=O

C-C: [CH3] + NC[CH]C(N)=O | 356.7
C-C: C[CH]C(N)=O + [CH2]N | 325.3
C-N: [CH2]C(C)C(N)=O + [NH2] | 371.0
C-C: C[CH]CN + N[C]=O | 370.5
C-N: CC([C]=O)CN + [NH2] | 418.7
C-H: [CH2]C(CN)C(N)=O + [H] | 425.9
C-H: C[C](CN)C(N)=O + [H] | 385.9
C-H: CC([CH]N)C(N)=O + [H] | 387.8
N-H: CC(C[NH])C(N)=O + [H] | 418.1
N-H: CC(CN)C([NH])=O + [H] | 473.8